## Computed electron affinities of radicals (gas phase, 298.15 K, machine-learned potential, ±2 kJ/mol)

radical: anion, electron affinity (kJ/mol)
[O]C(=O)c1cnc(S)cn1: O=C([O-])c1cnc(S)cn1, 373.8
O=C(O)c1cnc([S])cn1: O=C(O)c1cnc([S-])cn1, 344.3
[O]C(=O)c1cnccn1: O=C([O-])c1cnccn1, 369.1